## Calculated reaction enthalpies from bond strengths (gas phase, 298.15 K, bond dissociation enthalpies in kcal/mol, machine-learned potential, ±0.5 kcal/mol)

CCC(C)(C)C + methane, C -> neopentane, CC(C)(C)C + ethane, CC
Broken: C-C in CCC(C)(C)C 85.3, C-H in methane, C 104.7
Formed: C-C in neopentane, CC(C)(C)C 87.6, C-H in ethane, CC 101.0
ΔH = 190.0 - 188.6 = 1.4 kcal/mol

CCCNC(=O)CC + chloromethane, CCl -> ethane, CC + CCCNC(=O)CCl
Broken: C-C in CCCNC(=O)CC 86.3, C-Cl in chloromethane, CCl 83.6
Formed: C-C in ethane, CC 90.0, C-Cl in CCCNC(=O)CCl 80.6
ΔH = 169.9 - 170.6 = -0.7 kcal/mol